Conformers, calculated (isolated molecules, atoms numbered as in the SMILES, hydrogens last, from a machine-learned potential, ±0.4 kJ/mol)

N#C[C@@H](CBr)C(F)F:

| conformer | shape | relative energy (kJ/mol) |
| --- | --- | --- |
| 1 | C2-C3-C4-Br5 63°; C2-C3-C6-F7 179° | 0.0 |
| 2 | C2-C3-C4-Br5 -172°; C2-C3-C6-F7 -60° | 0.5 |
| 3 | C2-C3-C4-Br5 -65°; C2-C3-C6-F7 62° | 3.8 |
| 4 | C2-C3-C4-Br5 -67°; C2-C3-C6-F7 56° | 6.9 |
| 5 | C2-C3-C4-Br5 -159°; C2-C3-C6-F7 60° | 11.3 |

N#C[C@@H](CBr)c1ccc(Cl)cc1:

| conformer | shape | relative energy (kJ/mol) |
| --- | --- | --- |
| 1 | C2-C3-C4-Br5 -172°; C2-C3-C6-C7 138° | 0.0 |
| 2 | C2-C3-C4-Br5 -64°; C2-C3-C6-C7 153° | 0.3 |

N#C[C@@H](CBr)c1ccco1:

| conformer | shape | relative energy (kJ/mol) |
| --- | --- | --- |
| 1 | C2-C3-C4-Br5 -65°; C2-C3-C6-C7 -10° | 0.0 |
| 2 | C2-C3-C4-Br5 -173°; C2-C3-C6-C7 115° | 1.6 |
| 3 | C2-C3-C4-Br5 -64°; C2-C3-C6-C7 118° | 4.0 |
| 4 | C2-C3-C4-Br5 -176°; C2-C3-C6-C7 -43° | 5.7 |
| 5 | C2-C3-C4-Br5 65°; C2-C3-C6-C7 145° | 12.1 |

N#C[C@@H](CC(=O)O)B(O)O:

| conformer | shape | relative energy (kJ/mol) |
| --- | --- | --- |
| 1 | C2-C3-C4-C5 71°; C3-C4-C5-O6 14°; C4-C5-O7-H14 -179°; C2-C3-B8-O9 12°; C3-B8-O9-H15 -11° | 0.0 |
| 2 | C2-C3-C4-C5 -70°; C3-C4-C5-O6 -14°; C4-C5-O7-H14 179°; C2-C3-B8-O9 -172°; C3-B8-O9-H15 -179° | 6.6 |
| 3 | C2-C3-C4-C5 61°; C3-C4-C5-O6 -154°; C4-C5-O7-H14 179°; C2-C3-B8-O9 -175°; C3-B8-O9-H15 -179° | 8.9 |